Geometry, computed (isolated molecules, Å, at the energy minimum)

CC(=O)[SiH2]CC(F)(F)F, C4H7F3OSi

16
CC(=O)[SiH2]CC(F)(F)F C4H7F3OSi
C 1.30 -2.32 -0.10
C 0.05 -1.50 -0.24
O -0.72 -1.66 -1.17
Si -0.43 -0.14 1.03
C -1.17 1.27 0.03
C -0.14 2.17 -0.60
F 0.79 1.46 -1.27
F 0.51 2.89 0.32
F -0.68 3.03 -1.46
H 1.32 -2.80 0.88
H 2.17 -1.66 -0.14
H 1.36 -3.06 -0.89
H 0.72 0.30 1.84
H -1.48 -0.70 1.90
H -1.76 0.82 -0.77
H -1.83 1.89 0.63

Rotational constants (GHz): 2.397, 0.784, 0.746

CC(=O)[SiH2]CN(C)C, C5H13NOSi

21
CC(=O)[SiH2]CN(C)C C5H13NOSi
C 2.45 -1.23 -0.14
C 2.29 0.19 0.32
O 3.00 1.09 -0.10
Si 0.86 0.66 1.52
C -0.59 1.14 0.43
N -0.92 0.10 -0.55
C -1.59 -1.02 0.08
C -1.77 0.64 -1.60
H 3.30 -1.32 -0.82
H 2.59 -1.89 0.72
H 1.53 -1.54 -0.64
H 0.54 -0.48 2.42
H 1.29 1.82 2.33
H -1.47 1.44 1.01
H -0.25 2.02 -0.12
H -1.82 -1.78 -0.66
H -2.53 -0.72 0.57
H -0.94 -1.47 0.84
H -2.73 1.02 -1.19
H -1.99 -0.13 -2.33
H -1.26 1.46 -2.10

Rotational constants (GHz): 2.411, 0.994, 0.942

CC(=O)[SiH2]C[Si](C)(C)C, C6H16OSi2

25
CC(=O)[SiH2]C[Si](C)(C)C C6H16OSi2
C 0.63 -0.95 3.59
C 0.72 0.03 2.45
O 1.80 0.46 2.07
Si -0.88 0.65 1.58
C -0.39 1.41 -0.04
Si -0.08 0.18 -1.43
C 0.90 -1.28 -0.79
C 0.87 1.03 -2.79
C -1.73 -0.41 -2.08
H 0.27 -1.91 3.20
H 1.60 -1.08 4.06
H -0.10 -0.61 4.32
H -1.80 -0.50 1.43
H -1.52 1.61 2.51
H -1.14 2.13 -0.36
H 0.53 1.97 0.16
H 1.83 -0.96 -0.33
H 0.33 -1.85 -0.05
H 1.14 -1.96 -1.61
H 1.04 0.36 -3.63
H 1.85 1.36 -2.44
H 0.34 1.90 -3.16
H -2.31 -0.89 -1.29
H -2.32 0.42 -2.47
H -1.59 -1.13 -2.88

Rotational constants (GHz): 1.862, 0.639, 0.598

CC(=O)[SiH2]Cc1ccc(F)cc1, C9H11FOSi

23
CC(=O)[SiH2]Cc1ccc(F)cc1 C9H11FOSi
C -2.42 2.10 -1.31
C -0.93 1.93 -1.17
O -0.22 1.73 -2.14
Si -0.07 2.06 0.55
C 1.46 0.98 0.51
C 1.09 -0.48 0.44
C 0.87 -1.10 -0.79
C 0.50 -2.44 -0.85
C 0.36 -3.15 0.33
F 0.01 -4.45 0.27
C 0.57 -2.57 1.56
C 0.93 -1.23 1.61
H -2.71 2.10 -2.35
H -2.92 1.29 -0.78
H -2.73 3.03 -0.83
H -1.00 1.63 1.61
H 0.26 3.49 0.75
H 2.05 1.18 1.40
H 2.05 1.27 -0.36
H 0.97 -0.53 -1.70
H 0.33 -2.94 -1.80
H 0.45 -3.15 2.46
H 1.10 -0.76 2.57

Rotational constants (GHz): 1.469, 0.436, 0.388

CC(C)(C)C[SiH2]B(O)O, C5H15BO2Si

24
CC(C)(C)C[SiH2]B(O)O C5H15BO2Si
C -1.32 1.10 -1.89
C -0.74 0.76 -0.52
C -1.34 -0.56 -0.04
C -1.10 1.87 0.46
C 0.79 0.64 -0.65
Si 1.77 -0.05 0.81
B 1.58 -2.07 0.96
O 1.48 -2.76 2.14
O 1.56 -2.79 -0.19
H -2.40 1.22 -1.83
H -0.89 2.03 -2.27
H -1.10 0.31 -2.61
H -2.43 -0.50 -0.03
H -1.03 -0.79 0.98
H -1.04 -1.39 -0.68
H -2.18 1.98 0.54
H -0.69 2.83 0.13
H -0.71 1.67 1.46
H 1.03 -0.02 -1.49
H 1.21 1.62 -0.90
H 1.36 0.57 2.10
H 3.20 0.28 0.61
H 1.49 -2.20 2.91
H 1.48 -3.74 -0.02

Rotational constants (GHz): 2.154, 0.725, 0.682